Computed proton affinities of COC(=O)C1C=C(c2ccc(Cl)cc2)C1 (gas phase, 298.15 K, machine-learned potential, ±0.6 kcal/mol)

ion formed,atom,proton affinity (kcal/mol)
COC(=[OH+])C1C=C(c2ccc(Cl)cc2)C1,O,205.3